# Calculated proton affinities (gas phase, 298.15 K, ±0.02 eV)

## C1CCC2NOCC2C1

ion formed: atom, proton affinity (eV)
- C1CCC2[NH2+]OCC2C1: N, 9.649
- C1CCC2N[OH+]CC2C1: O, 8.665

## C=CC(C)CC(=O)OC

- C=CC(C)CC(=[OH+])OC: O, 8.954
- C=CC(C)CC(=O)[OH+]C: O, 8.185

## OOCc1ccncc1

- OOCc1cc[nH+]cc1: N, 9.814
- O[OH+]Cc1ccncc1: O, 7.684
- [OH2+]OCc1ccncc1: O, 7.443

## CSC1CCC(O)C1

- CSC1CCC([OH2+])C1: O, 9.018
- C[SH+]C1CCC(O)C1: S, 8.947

## C=C(C)C(N)(C#N)CC

- C=C(C)C([NH3+])(C#N)CC: N, 9.027
- C=C(C)C(N)(C#[NH+])CC: N, 8.411

## COC(=O)C(C)(C)CF

- COC(=[OH+])C(C)(C)CF: O, 8.818
- C[OH+]C(=O)C(C)(C)CF: O, 8.072

## COC1CCC(N)C1

- COC1CCC([NH3+])C1: N, 10.082